## Bond dissociation enthalpies (calculated, isolated molecules, 298.15 K, ±0.5 kcal/mol)

### N#Cc1ccc(CC(=O)OCS)cc1

{"bond": "C-C", "radicals_formed": "[C]#N + O=C(Cc1cc[c]cc1)OCS", "bond_dissociation_enthalpy_kcal_per_mol": 133.9}
{"bond": "C-C", "radicals_formed": "N#Cc1cc[c]cc1 + [CH2]C(=O)OCS", "bond_dissociation_enthalpy_kcal_per_mol": 98.7}
{"bond": "C-C", "radicals_formed": "[CH2]c1ccc(C#N)cc1 + O=[C]OCS", "bond_dissociation_enthalpy_kcal_per_mol": 80.4}
{"bond": "C-O", "radicals_formed": "N#Cc1ccc(C[C]=O)cc1 + [O]CS", "bond_dissociation_enthalpy_kcal_per_mol": 99.6}
{"bond": "C-O", "radicals_formed": "N#Cc1ccc(CC([O])=O)cc1 + [CH2]S", "bond_dissociation_enthalpy_kcal_per_mol": 83.8}
{"bond": "C-S", "radicals_formed": "[CH2]OC(=O)Cc1ccc(C#N)cc1 + [SH]", "bond_dissociation_enthalpy_kcal_per_mol": 74.9}
{"bond": "C-H", "radicals_formed": "N#Cc1[c]cc(CC(=O)OCS)cc1 + [H]", "bond_dissociation_enthalpy_kcal_per_mol": 114.6}
{"bond": "C-H", "radicals_formed": "N#Cc1c[c]c(CC(=O)OCS)cc1 + [H]", "bond_dissociation_enthalpy_kcal_per_mol": 113.7}
{"bond": "C-H", "radicals_formed": "N#Cc1ccc([CH]C(=O)OCS)cc1 + [H]", "bond_dissociation_enthalpy_kcal_per_mol": 84.3}
{"bond": "C-H", "radicals_formed": "N#Cc1ccc(CC(=O)O[CH]S)cc1 + [H]", "bond_dissociation_enthalpy_kcal_per_mol": 97.2}
{"bond": "S-H", "radicals_formed": "N#Cc1ccc(CC(=O)OC[S])cc1 + [H]", "bond_dissociation_enthalpy_kcal_per_mol": 87.9}

### C=Cc1cnc(CC)cn1

{"bond": "C-C", "radicals_formed": "[CH]=C + CCc1cn[c]cn1", "bond_dissociation_enthalpy_kcal_per_mol": 113.0}
{"bond": "C-C", "radicals_formed": "C=Cc1cn[c]cn1 + [CH2]C", "bond_dissociation_enthalpy_kcal_per_mol": 99.9}
{"bond": "C-C", "radicals_formed": "[CH2]c1cnc(C=C)cn1 + [CH3]", "bond_dissociation_enthalpy_kcal_per_mol": 77.1}
{"bond": "C-H", "radicals_formed": "[CH]=Cc1cnc(CC)cn1 + [H]", "bond_dissociation_enthalpy_kcal_per_mol": 111.6}
{"bond": "C-H", "radicals_formed": "C=[C]c1cnc(CC)cn1 + [H]", "bond_dissociation_enthalpy_kcal_per_mol": 105.7}
{"bond": "C-H", "radicals_formed": "C=Cc1[c]nc(CC)cn1 + [H]", "bond_dissociation_enthalpy_kcal_per_mol": 106.1}
{"bond": "C-H", "radicals_formed": "C=Cc1cnc([CH]C)cn1 + [H]", "bond_dissociation_enthalpy_kcal_per_mol": 85.4}
{"bond": "C-H", "radicals_formed": "[CH2]Cc1cnc(C=C)cn1 + [H]", "bond_dissociation_enthalpy_kcal_per_mol": 102.0}
{"bond": "C-H", "radicals_formed": "C=Cc1cnc(CC)[c]n1 + [H]", "bond_dissociation_enthalpy_kcal_per_mol": 106.4}

### N#Cc1nccc(C(=O)OC2CC(F)CC(B(O)O)C2)n1

{"bond": "C-C", "radicals_formed": "[C]#N + O=C(OC1CC(F)CC(B(O)O)C1)c1ccn[c]n1", "bond_dissociation_enthalpy_kcal_per_mol": 125.6}
{"bond": "C-C", "radicals_formed": "N#Cc1n[c]ccn1 + O=[C]OC1CC(F)CC(B(O)O)C1", "bond_dissociation_enthalpy_kcal_per_mol": 100.3}
{"bond": "C-O", "radicals_formed": "N#Cc1nccc([C]=O)n1 + [O]C1CC(F)CC(B(O)O)C1", "bond_dissociation_enthalpy_kcal_per_mol": 104.6}
{"bond": "C-O", "radicals_formed": "N#Cc1nccc(C([O])=O)n1 + OB(O)C1C[CH]CC(F)C1", "bond_dissociation_enthalpy_kcal_per_mol": 95.0}
{"bond": "C-F", "radicals_formed": "N#Cc1nccc(C(=O)OC2C[CH]CC(B(O)O)C2)n1 + [F]", "bond_dissociation_enthalpy_kcal_per_mol": 115.3}
{"bond": "C-B", "radicals_formed": "N#Cc1nccc(C(=O)OC2C[CH]CC(F)C2)n1 + O[B]O", "bond_dissociation_enthalpy_kcal_per_mol": 102.1}
{"bond": "B-O", "radicals_formed": "N#Cc1nccc(C(=O)OC2CC(F)CC([B]O)C2)n1 + [OH]", "bond_dissociation_enthalpy_kcal_per_mol": 148.2}
{"bond": "C-H", "radicals_formed": "N#Cc1n[c]cc(C(=O)OC2CC(F)CC(B(O)O)C2)n1 + [H]", "bond_dissociation_enthalpy_kcal_per_mol": 109.0}
{"bond": "C-H", "radicals_formed": "N#Cc1nc[c]c(C(=O)OC2CC(F)CC(B(O)O)C2)n1 + [H]", "bond_dissociation_enthalpy_kcal_per_mol": 117.3}
{"bond": "C-H", "radicals_formed": "N#Cc1nccc(C(=O)O[C]2CC(F)CC(B(O)O)C2)n1 + [H]", "bond_dissociation_enthalpy_kcal_per_mol": 101.1}
{"bond": "C-H", "radicals_formed": "N#Cc1nccc(C(=O)OC2[CH]C(F)CC(B(O)O)C2)n1 + [H]", "bond_dissociation_enthalpy_kcal_per_mol": 101.1}
{"bond": "C-H", "radicals_formed": "N#Cc1nccc(C(=O)OC2C[C](F)CC(B(O)O)C2)n1 + [H]", "bond_dissociation_enthalpy_kcal_per_mol": 98.9}
{"bond": "C-H", "radicals_formed": "N#Cc1nccc(C(=O)OC2CC(F)[CH]C(B(O)O)C2)n1 + [H]", "bond_dissociation_enthalpy_kcal_per_mol": 98.3}
{"bond": "C-H", "radicals_formed": "N#Cc1nccc(C(=O)OC2C[C](B(O)O)CC(F)C2)n1 + [H]", "bond_dissociation_enthalpy_kcal_per_mol": 93.3}
{"bond": "O-H", "radicals_formed": "N#Cc1nccc(C(=O)OC2CC(F)CC(B([O])O)C2)n1 + [H]", "bond_dissociation_enthalpy_kcal_per_mol": 113.5}
{"bond": "C-H", "radicals_formed": "N#Cc1nccc(C(=O)OC2[CH]C(B(O)O)CC(F)C2)n1 + [H]", "bond_dissociation_enthalpy_kcal_per_mol": 100.0}

### C=CCCN=C=O

{"bond": "C-C", "radicals_formed": "[CH]=C + [CH2]CN=C=O", "bond_dissociation_enthalpy_kcal_per_mol": 102.2}
{"bond": "C-C", "radicals_formed": "[CH2]C=C + [CH2]N=C=O", "bond_dissociation_enthalpy_kcal_per_mol": 70.1}
{"bond": "C-N", "radicals_formed": "[CH2]CC=C + [N]=C=O", "bond_dissociation_enthalpy_kcal_per_mol": 92.9}
{"bond": "C-H", "radicals_formed": "[CH]=CCCN=C=O + [H]", "bond_dissociation_enthalpy_kcal_per_mol": 111.4}
{"bond": "C-H", "radicals_formed": "C=[C]CCN=C=O + [H]", "bond_dissociation_enthalpy_kcal_per_mol": 108.2}
{"bond": "C-H", "radicals_formed": "C=C[CH]CN=C=O + [H]", "bond_dissociation_enthalpy_kcal_per_mol": 87.4}
{"bond": "C-H", "radicals_formed": "C=CC[CH]N=C=O + [H]", "bond_dissociation_enthalpy_kcal_per_mol": 92.6}

### CC(C)(C)c1cc(C#N)nc(C(F)(F)F)n1

{"bond": "C-C", "radicals_formed": "[CH3] + C[C](C)c1cc(C#N)nc(C(F)(F)F)n1", "bond_dissociation_enthalpy_kcal_per_mol": 75.2}
{"bond": "C-C", "radicals_formed": "C[C](C)C + N#Cc1c[c]nc(C(F)(F)F)n1", "bond_dissociation_enthalpy_kcal_per_mol": 100.1}
{"bond": "C-C", "radicals_formed": "CC(C)(C)c1c[c]nc(C(F)(F)F)n1 + [C]#N", "bond_dissociation_enthalpy_kcal_per_mol": 123.4}
{"bond": "C-C", "radicals_formed": "CC(C)(C)c1cc(C#N)n[c]n1 + F[C](F)F", "bond_dissociation_enthalpy_kcal_per_mol": 102.8}
{"bond": "C-F", "radicals_formed": "CC(C)(C)c1cc(C#N)nc([C](F)F)n1 + [F]", "bond_dissociation_enthalpy_kcal_per_mol": 117.2}
{"bond": "C-H", "radicals_formed": "[CH2]C(C)(C)c1cc(C#N)nc(C(F)(F)F)n1 + [H]", "bond_dissociation_enthalpy_kcal_per_mol": 102.6}
{"bond": "C-H", "radicals_formed": "CC(C)(C)c1[c]c(C#N)nc(C(F)(F)F)n1 + [H]", "bond_dissociation_enthalpy_kcal_per_mol": 115.2}

### CNC1COCN1

{"bond": "C-N", "radicals_formed": "[CH3] + [NH]C1COCN1", "bond_dissociation_enthalpy_kcal_per_mol": 83.6}
{"bond": "C-N", "radicals_formed": "C[NH] + [CH]1COCN1", "bond_dissociation_enthalpy_kcal_per_mol": 83.1}
{"bond": "C-H", "radicals_formed": "[CH2]NC1COCN1 + [H]", "bond_dissociation_enthalpy_kcal_per_mol": 93.7}
{"bond": "N-H", "radicals_formed": "C[N]C1COCN1 + [H]", "bond_dissociation_enthalpy_kcal_per_mol": 96.7}
{"bond": "C-H", "radicals_formed": "CN[C]1COCN1 + [H]", "bond_dissociation_enthalpy_kcal_per_mol": 93.4}
{"bond": "C-H", "radicals_formed": "CNC1[CH]OCN1 + [H]", "bond_dissociation_enthalpy_kcal_per_mol": 94.7}
{"bond": "C-H", "radicals_formed": "CNC1CO[CH]N1 + [H]", "bond_dissociation_enthalpy_kcal_per_mol": 94.7}
{"bond": "N-H", "radicals_formed": "CNC1COC[N]1 + [H]", "bond_dissociation_enthalpy_kcal_per_mol": 94.4}

### C=CSC(C=C)C(=C)C

{"bond": "C-S", "radicals_formed": "[CH]=C + C=CC([S])C(=C)C", "bond_dissociation_enthalpy_kcal_per_mol": 85.9}
{"bond": "C-S", "radicals_formed": "C=C[S] + C=C[CH]C(=C)C", "bond_dissociation_enthalpy_kcal_per_mol": 44.4}
{"bond": "C-C", "radicals_formed": "C=CS[CH]C(=C)C + [CH]=C", "bond_dissociation_enthalpy_kcal_per_mol": 83.2}
{"bond": "C-C", "radicals_formed": "C=C[CH]SC=C + C=[C]C", "bond_dissociation_enthalpy_kcal_per_mol": 79.7}
{"bond": "C-C", "radicals_formed": "C=[C]C(C=C)SC=C + [CH3]", "bond_dissociation_enthalpy_kcal_per_mol": 98.1}
{"bond": "C-H", "radicals_formed": "[CH]=CSC(C=C)C(=C)C + [H]", "bond_dissociation_enthalpy_kcal_per_mol": 111.1}
{"bond": "C-H", "radicals_formed": "C=[C]SC(C=C)C(=C)C + [H]", "bond_dissociation_enthalpy_kcal_per_mol": 104.1}
{"bond": "C-H", "radicals_formed": "C=CS[C](C=C)C(=C)C + [H]", "bond_dissociation_enthalpy_kcal_per_mol": 78.5}
{"bond": "C-H", "radicals_formed": "C=[C]C(SC=C)C(=C)C + [H]", "bond_dissociation_enthalpy_kcal_per_mol": 106.4}
{"bond": "C-H", "radicals_formed": "[CH]=CC(SC=C)C(=C)C + [H]", "bond_dissociation_enthalpy_kcal_per_mol": 111.5}
{"bond": "C-H", "radicals_formed": "[CH]=C(C)C(C=C)SC=C + [H]", "bond_dissociation_enthalpy_kcal_per_mol": 112.2}
{"bond": "C-H", "radicals_formed": "[CH2]C(=C)C(C=C)SC=C + [H]", "bond_dissociation_enthalpy_kcal_per_mol": 89.5}

### OCC1CCCC(CO)N1

{"bond": "C-O", "radicals_formed": "[OH] + [CH2]C1CCCC(CO)N1", "bond_dissociation_enthalpy_kcal_per_mol": 95.7}
{"bond": "C-C", "radicals_formed": "[CH2]O + OCC1CCC[CH]N1", "bond_dissociation_enthalpy_kcal_per_mol": 82.0}
{"bond": "O-H", "radicals_formed": "[O]CC1CCCC(CO)N1 + [H]", "bond_dissociation_enthalpy_kcal_per_mol": 105.2}
{"bond": "C-H", "radicals_formed": "O[CH]C1CCCC(CO)N1 + [H]", "bond_dissociation_enthalpy_kcal_per_mol": 94.9}
{"bond": "C-H", "radicals_formed": "OC[C]1CCCC(CO)N1 + [H]", "bond_dissociation_enthalpy_kcal_per_mol": 91.9}
{"bond": "C-H", "radicals_formed": "OCC1[CH]CCC(CO)N1 + [H]", "bond_dissociation_enthalpy_kcal_per_mol": 99.9}
{"bond": "C-H", "radicals_formed": "OCC1C[CH]CC(CO)N1 + [H]", "bond_dissociation_enthalpy_kcal_per_mol": 98.9}
{"bond": "N-H", "radicals_formed": "OCC1CCCC(CO)[N]1 + [H]", "bond_dissociation_enthalpy_kcal_per_mol": 94.6}